Electron affinities of radicals, computed (isolated molecules, 298.15 K, ±2 kJ/mol)

{"radical": "C=CCOC(=O)[C](C)N", "anion": "C=CCOC(=O)[C-](C)N", "electron_affinity_kj_per_mol": 93}
{"radical": "C=CCOC(=O)[C](N)C(C)(C)C", "anion": "C=CCOC(=O)[C-](N)C(C)(C)C", "electron_affinity_kj_per_mol": 104}
{"radical": "C=CCOC(=O)[C](N)C(C)C", "anion": "C=CCOC(=O)[C-](N)C(C)C", "electron_affinity_kj_per_mol": 107}
{"radical": "C=CCOC(=O)C([NH])C(C)C", "anion": "C=CCOC(=O)C([NH-])C(C)C", "electron_affinity_kj_per_mol": 118}
{"radical": "C=CCOC(=O)C(C)[NH]", "anion": "C=CCOC(=O)C(C)[NH-]", "electron_affinity_kj_per_mol": 122}
{"radical": "C=C[C](N)C(=O)OCOC", "anion": "C=C[C-](N)C(=O)OCOC", "electron_affinity_kj_per_mol": 135}
{"radical": "C=CCOC(=O)C([NH])C(C)(C)C", "anion": "C=CCOC(=O)C([NH-])C(C)(C)C", "electron_affinity_kj_per_mol": 139}
{"radical": "C=CC([NH])C(=O)OCOC", "anion": "C=CC([NH-])C(=O)OCOC", "electron_affinity_kj_per_mol": 144}
{"radical": "C=CCOC(=O)[C](N)Br", "anion": "C=CCOC(=O)[C-](N)Br", "electron_affinity_kj_per_mol": 152}
{"radical": "C=CC([NH])C(=O)OCNC(C)=O", "anion": "C=CC([NH-])C(=O)OCNC(C)=O", "electron_affinity_kj_per_mol": 157}
{"radical": "C=C[C](N)C(=O)OCNC(C)=O", "anion": "C=C[C-](N)C(=O)OCNC(C)=O", "electron_affinity_kj_per_mol": 158}
{"radical": "C=C[C](N)C(=O)OCOC(C)=O", "anion": "C=C[C-](N)C(=O)OCOC(C)=O", "electron_affinity_kj_per_mol": 159}
{"radical": "C=CCOC(=O)C([NH])C(C)=O", "anion": "C=CCOC(=O)C([NH-])C(C)=O", "electron_affinity_kj_per_mol": 161}
{"radical": "C=CC([NH])C(=O)OCS(C)(=O)=O", "anion": "C=CC([NH-])C(=O)OCS(C)(=O)=O", "electron_affinity_kj_per_mol": 165}
{"radical": "C=CC([NH])C(=O)OCOC(C)=O", "anion": "C=CC([NH-])C(=O)OCOC(C)=O", "electron_affinity_kj_per_mol": 166}
{"radical": "C=C[C](N)C(=O)OC[N+](=O)[O-]", "anion": "C=C[C-](N)C(=O)OC[N+](=O)[O-]", "electron_affinity_kj_per_mol": 177}
{"radical": "C=CC([NH])C(=O)OC[N+](=O)[O-]", "anion": "C=CC([NH-])C(=O)OC[N+](=O)[O-]", "electron_affinity_kj_per_mol": 178}
{"radical": "C=CCOC(=O)[C](N)C(F)(F)F", "anion": "C=CCOC(=O)[C-](N)C(F)(F)F", "electron_affinity_kj_per_mol": 179}
{"radical": "C=CCOC(=O)[C](N)C(C)=O", "anion": "C=CCOC(=O)[C-](N)C(C)=O", "electron_affinity_kj_per_mol": 180}
{"radical": "C=CCOC(=O)C([NH])C(F)(F)F", "anion": "C=CCOC(=O)C([NH-])C(F)(F)F", "electron_affinity_kj_per_mol": 187}
{"radical": "C=C[C](N)C(=O)OCS(C)(=O)=O", "anion": "C=C[C-](N)C(=O)OCS(C)(=O)=O", "electron_affinity_kj_per_mol": 192}
{"radical": "[CH2]C(=O)NCOC(=O)C(N)C=C", "anion": "C=CC(N)C(=O)OCNC([CH2-])=O", "electron_affinity_kj_per_mol": 197}
{"radical": "C=CCOC(=O)C([NH])C#N", "anion": "C=CCOC(=O)C([NH-])C#N", "electron_affinity_kj_per_mol": 200}
{"radical": "C=CCOC(=O)[C](N)C#N", "anion": "C=CCOC(=O)[C-](N)C#N", "electron_affinity_kj_per_mol": 203}
{"radical": "[CH2]C(=O)OCOC(=O)C(N)C=C", "anion": "C=CC(N)C(=O)OCOC([CH2-])=O", "electron_affinity_kj_per_mol": 220}
{"radical": "C=CC(N)C(=O)O[CH]S(C)(=O)=O", "anion": "C=CC(N)C(=O)O[CH-]S(C)(=O)=O", "electron_affinity_kj_per_mol": 226}
{"radical": "[CH2]C(=O)C(N)C(=O)OCC=C", "anion": "C=CCOC(=O)C(N)C([CH2-])=O", "electron_affinity_kj_per_mol": 228}
{"radical": "[CH2]S(=O)(=O)COC(=O)C(N)C=C", "anion": "C=CC(N)C(=O)OCS([CH2-])(=O)=O", "electron_affinity_kj_per_mol": 253}
{"radical": "C=CC(N)C(=O)OC[N]C(C)=O", "anion": "C=CC(N)C(=O)OC[N-]C(C)=O", "electron_affinity_kj_per_mol": 310}